Calculated molecules in contact (isolated molecules, best geometry found, against the relaxed molecules far apart, ±0.1 kcal/mol):

| pair | binding energy (kcal/mol) | closest contact |
| --- | --- | --- |
| C=C with CCCC | 1.6 | H···H 2.82 Å |
| CS[C@@H]1C=C1[SiH3] with C=C | 2.7 | H···H 2.66 Å |
| FC[C@@H]1C=CC1 with COC | 3.5 | F···H 2.44 Å |
| C#C[C@@H]1CO1 with S | 3.8 | O···H 2.28 Å |
| COC#[N+][O-] with CO | 6.9 | O···H 2.06 Å |
| S=CCC1CC1 with F | 7.3 | S···H 2.19 Å |
| CC(=O)CC#N with CC(C)=O | 8.5 | H···O 2.56 Å |
| O=C(O)N1CC1 with ClC(Cl)Cl | 9.5 | O···H 2.15 Å |
| [OH3+] with C | 9.5 | H···H 1.77 Å |
| C[C@@H](O)[S@@](C)=O with CN | 10.2 | H···N 1.76 Å |
| NCC[C@@H](O)F with CC(=O)O | 10.9 | O···H 1.82 Å |
| O=C[O-] with c1ccc2[nH]ccc2c1 | 28.1 | O···H 1.65 Å |